## Computed geometry and vibrations (isolated molecules, Å, at the energy minimum)

### CS[C@@H]1CO[C@@H]2CCCCC[C@H](S(C)(=O)=O)[C@H]2C1, C13H24O3S2

42
C13H24O3S2
C -0.228 -4.271 0.730
S -1.551 -3.156 1.235
C -0.579 -1.918 2.141
C -1.524 -0.878 2.718
O -2.091 -0.064 1.715
C -1.127 0.652 0.952
C -1.941 1.640 0.125
C -1.210 2.899 -0.389
C -1.045 2.998 -1.907
C 0.068 2.156 -2.523
C 0.026 0.685 -2.122
C 0.711 0.393 -0.764
S 2.254 -0.436 -1.196
C 3.347 -0.255 0.186
O 2.001 -1.836 -1.403
O 2.850 0.334 -2.253
C -0.216 -0.347 0.213
C 0.462 -1.211 1.278
H 0.418 -3.817 -0.019
H 0.359 -4.588 1.592
H -0.710 -5.143 0.296
H -0.082 -2.434 2.966
H -2.356 -1.341 3.244
H -0.961 -0.254 3.426
H -0.489 1.227 1.647
H -2.432 1.113 -0.694
H -2.740 1.952 0.796
H -1.787 3.767 -0.069
H -0.238 3.006 0.101
H -0.868 4.043 -2.172
H -1.997 2.723 -2.369
H -0.006 2.232 -3.609
H 1.046 2.565 -2.259
H -1.005 0.338 -2.070
H 0.504 0.088 -2.898
H 1.060 1.329 -0.317
H 3.024 -0.861 1.024
H 3.413 0.797 0.451
H 4.308 -0.602 -0.188
H -0.857 -1.006 -0.376
H 1.062 -0.577 1.941
H 1.124 -1.941 0.821

Frequencies (harmonic, cm-1): 41, 44, 67, 86, 89, 135, 153, 170, 177, 188, 206, 226, 240, 246, 259, 270, 311, 331, 339, 358, 383, 390, 400, 435, 474, 498, 505, 530, 538, 590, 648, 713, 743, 765, 768, 780, 831, 841, 879, 913, 921, 945, 964, 973, 977, 982, 984, 989, 995, 1019, 1046, 1078, 1085, 1103, 1118, 1129, 1145, 1149, 1165, 1172, 1184, 1203, 1228, 1233, 1261, 1263, 1270, 1296, 1300, 1317, 1323, 1345, 1348, 1350, 1356, 1363, 1370, 1378, 1384, 1388, 1397, 1401, 1406, 1409, 1411, 1461, 1468, 1476, 1492, 1494, 1496, 1498, 1502, 1507, 1521, 1521, 2916, 2973, 3000, 3019, 3025, 3036, 3036, 3040, 3042, 3052, 3061, 3066, 3067, 3069, 3074, 3086, 3098, 3108, 3110, 3123, 3127, 3142, 3162, 3201
Zero-point energy: 9.965 eV
Entropy at 298.15 K (vibrations below 60 cm^-1 counted as 60): 576.4 J/(mol K)
Rotational constants (GHz): 0.427, 0.303, 0.209

### CS[C@@H]1CO[C@H]2CCCCC[C@@H](S(C)(=O)=O)[C@@H]2C1, C13H24O3S2

42
C13H24O3S2
C 1.579 4.351 -1.226
S 2.883 3.113 -1.335
C 2.142 1.797 -0.340
C 3.159 0.686 -0.191
O 2.610 -0.369 0.570
C 1.486 -1.005 -0.036
C 1.281 -2.244 0.833
C 0.599 -2.009 2.187
C -0.877 -2.398 2.247
C -1.833 -1.584 1.379
C -1.590 -1.735 -0.133
C -0.936 -0.533 -0.824
S -2.130 0.837 -0.965
C -3.743 0.115 -1.089
O -1.901 1.511 -2.214
O -2.104 1.589 0.262
C 0.342 0.022 -0.164
C 0.876 1.228 -0.958
H 1.346 4.569 -0.185
H 0.681 4.034 -1.750
H 1.965 5.251 -1.698
H 1.923 2.202 0.652
H 3.458 0.321 -1.183
H 4.047 1.022 0.341
H 1.772 -1.325 -1.050
H 0.766 -3.026 0.277
H 2.291 -2.617 1.001
H 1.120 -2.601 2.941
H 0.729 -0.968 2.489
H -0.970 -3.453 1.971
H -1.211 -2.322 3.284
H -1.790 -0.531 1.663
H -2.849 -1.913 1.604
H -2.526 -1.954 -0.643
H -0.969 -2.605 -0.325
H -0.730 -0.784 -1.868
H -3.787 -0.565 -1.935
H -4.383 0.975 -1.274
H -4.022 -0.369 -0.158
H 0.085 0.361 0.842
H 0.123 2.008 -1.016
H 1.094 0.919 -1.985

Frequencies (harmonic, cm-1): 35, 48, 53, 74, 100, 104, 152, 166, 179, 189, 213, 232, 257, 266, 286, 288, 307, 315, 336, 348, 376, 384, 417, 432, 439, 494, 511, 534, 538, 616, 632, 684, 740, 764, 781, 818, 820, 847, 867, 894, 897, 937, 946, 965, 972, 976, 980, 983, 1008, 1036, 1051, 1073, 1094, 1108, 1122, 1131, 1139, 1151, 1161, 1164, 1172, 1189, 1204, 1235, 1250, 1263, 1289, 1292, 1307, 1310, 1338, 1347, 1351, 1355, 1358, 1362, 1370, 1378, 1382, 1387, 1398, 1400, 1405, 1414, 1420, 1463, 1466, 1475, 1483, 1490, 1494, 1495, 1501, 1507, 1512, 1537, 2949, 2983, 3011, 3024, 3035, 3041, 3042, 3047, 3049, 3061, 3062, 3066, 3072, 3080, 3084, 3092, 3100, 3112, 3130, 3136, 3144, 3149, 3163, 3183
Zero-point energy: 9.971 eV
Entropy at 298.15 K (vibrations below 60 cm^-1 counted as 60): 578.6 J/(mol K)
Rotational constants (GHz): 0.435, 0.293, 0.193

### CN[C@H]1C[C@@H](NC(=O)c2cnon2)C1, C8H12N4O2

26
C8H12N4O2
C 3.083 0.311 -0.675
N 1.823 1.003 -0.432
C 1.040 1.183 -1.647
C 0.282 -0.118 -1.999
C -0.912 0.394 -1.155
N -0.882 -0.086 0.205
C -1.889 -0.786 0.752
O -2.948 -1.064 0.211
C -1.643 -1.235 2.153
C -2.505 -2.018 2.963
N -1.939 -2.206 4.118
O -0.734 -1.551 4.049
N -0.567 -0.960 2.834
C -0.320 1.817 -1.293
H 3.697 0.794 -1.444
H 3.652 0.259 0.250
H 2.880 -0.708 -1.000
H 2.017 1.915 -0.038
H 1.615 1.646 -2.457
H 0.733 -1.059 -1.692
H 0.024 -0.159 -3.056
H -1.911 0.221 -1.541
H -0.018 0.036 0.717
H -3.472 -2.423 2.727
H -0.755 2.342 -2.141
H -0.351 2.452 -0.409

Frequencies (harmonic, cm-1): 22, 43, 61, 62, 114, 157, 212, 223, 245, 254, 306, 384, 411, 413, 464, 509, 624, 640, 692, 776, 789, 798, 817, 852, 871, 880, 905, 923, 932, 952, 981, 1004, 1010, 1053, 1071, 1094, 1112, 1144, 1158, 1164, 1202, 1221, 1237, 1271, 1273, 1287, 1306, 1360, 1380, 1452, 1459, 1459, 1463, 1474, 1493, 1505, 1525, 1570, 1603, 1740, 2988, 2994, 3066, 3074, 3090, 3132, 3133, 3136, 3146, 3288, 3512, 3555
Zero-point energy: 5.735 eV
Entropy at 298.15 K (vibrations below 60 cm^-1 counted as 60): 478.7 J/(mol K)
Rotational constants (GHz): 1.282, 0.377, 0.311

### CP(C)c1cc(C(C)(C)C)cnc1C(F)F, C12H18F2NP

34
C12H18F2NP
C -0.424 3.531 -1.052
P 1.199 2.698 -0.810
C 1.315 2.877 1.015
C 0.650 0.943 -0.961
C 0.221 0.192 0.129
C -0.183 -1.139 -0.005
C -0.631 -1.933 1.214
C -1.820 -1.228 1.874
C 0.530 -2.013 2.212
C -1.053 -3.354 0.847
C -0.141 -1.671 -1.288
N 0.275 -0.989 -2.361
C 0.668 0.270 -2.196
C 1.163 0.889 -3.476
F 0.566 2.092 -3.709
F 2.499 1.121 -3.419
H -0.303 4.590 -0.821
H -0.731 3.438 -2.091
H -1.194 3.110 -0.405
H 1.582 3.915 1.213
H 2.110 2.247 1.410
H 0.382 2.662 1.538
H 0.202 0.645 1.110
H -2.658 -1.148 1.180
H -1.559 -0.224 2.207
H -2.150 -1.795 2.745
H 0.850 -1.023 2.535
H 1.387 -2.518 1.767
H 0.222 -2.573 3.096
H -0.232 -3.916 0.402
H -1.366 -3.879 1.750
H -1.892 -3.357 0.151
H -0.446 -2.690 -1.482
H 0.958 0.231 -4.317

Frequencies (harmonic, cm-1): 33, 46, 64, 79, 101, 122, 152, 160, 198, 218, 229, 237, 247, 270, 279, 286, 310, 326, 335, 341, 375, 384, 448, 477, 483, 504, 540, 621, 635, 672, 692, 724, 769, 802, 832, 848, 886, 916, 923, 934, 948, 957, 959, 964, 969, 1050, 1054, 1087, 1094, 1127, 1157, 1235, 1246, 1249, 1272, 1301, 1314, 1321, 1330, 1388, 1396, 1401, 1409, 1426, 1432, 1467, 1468, 1476, 1484, 1488, 1489, 1490, 1496, 1511, 1514, 1526, 1593, 1625, 3026, 3029, 3029, 3030, 3034, 3106, 3107, 3110, 3111, 3113, 3113, 3114, 3115, 3127, 3134, 3150, 3199, 3202
Zero-point energy: 7.629 eV
Entropy at 298.15 K (vibrations below 60 cm^-1 counted as 60): 559.0 J/(mol K)
Rotational constants (GHz): 0.719, 0.314, 0.251

### CC(=O)Oc1cccc2cc(C(=O)O)[nH]c12, C11H9NO4

25
C11H9NO4
C 2.918 -2.098 1.884
C 1.691 -1.297 1.575
O 0.559 -1.622 1.812
O 2.031 -0.137 0.961
C 1.041 0.775 0.606
C 1.265 2.095 0.926
C 0.389 3.108 0.493
C -0.715 2.810 -0.277
C -0.963 1.469 -0.606
C -1.984 0.823 -1.366
C -1.698 -0.518 -1.344
C -2.401 -1.665 -1.909
O -2.039 -2.810 -1.774
O -3.503 -1.315 -2.597
N -0.541 -0.744 -0.636
C -0.088 0.450 -0.155
H 3.660 -1.474 2.373
H 3.350 -2.460 0.952
H 2.647 -2.938 2.512
H 2.144 2.339 1.504
H 0.600 4.131 0.766
H -1.379 3.591 -0.620
H -2.818 1.278 -1.869
H -3.888 -2.139 -2.917
H -0.278 -1.652 -0.293

Frequencies (harmonic, cm-1): 46, 55, 74, 78, 92, 110, 149, 218, 256, 269, 310, 320, 366, 444, 495, 529, 538, 561, 570, 578, 600, 620, 638, 645, 702, 744, 757, 775, 803, 844, 881, 902, 934, 975, 987, 1014, 1061, 1072, 1085, 1130, 1176, 1184, 1237, 1262, 1270, 1318, 1352, 1365, 1410, 1420, 1462, 1476, 1480, 1488, 1541, 1591, 1625, 1675, 1790, 1810, 3067, 3144, 3185, 3192, 3203, 3214, 3267, 3650, 3780
Zero-point energy: 5.075 eV
Entropy at 298.15 K (vibrations below 60 cm^-1 counted as 60): 496.7 J/(mol K)
Rotational constants (GHz): 0.741, 0.426, 0.279

### C/C(=C\[N+](=O)[O-])Cc1ccccc1, C10H11NO2

24
C10H11NO2
C -1.676 0.902 -1.044
C -1.110 1.110 0.328
C -0.842 2.284 0.909
N -1.057 3.575 0.291
O -1.748 3.656 -0.717
O -0.518 4.527 0.845
C -0.805 -0.136 1.119
C 0.275 -0.965 0.464
C 1.567 -0.454 0.334
C 2.566 -1.203 -0.275
C 2.284 -2.475 -0.766
C 1.000 -2.991 -0.643
C 0.002 -2.237 -0.031
H -2.740 1.136 -1.048
H -1.210 1.552 -1.778
H -1.540 -0.135 -1.342
H -0.407 2.390 1.888
H -0.509 0.129 2.135
H -1.718 -0.731 1.188
H 1.789 0.537 0.709
H 3.562 -0.795 -0.367
H 3.060 -3.057 -1.240
H 0.773 -3.977 -1.021
H -0.997 -2.643 0.064

Frequencies (harmonic, cm-1): 17, 30, 42, 82, 126, 189, 210, 250, 285, 373, 401, 410, 463, 483, 547, 628, 633, 711, 727, 750, 789, 822, 857, 860, 865, 923, 942, 989, 996, 1008, 1019, 1042, 1050, 1066, 1104, 1173, 1200, 1202, 1211, 1226, 1317, 1340, 1357, 1366, 1392, 1419, 1480, 1482, 1490, 1494, 1533, 1579, 1634, 1653, 1700, 3040, 3054, 3092, 3126, 3152, 3171, 3172, 3189, 3198, 3210, 3243
Zero-point energy: 5.243 eV
Entropy at 298.15 K (vibrations below 60 cm^-1 counted as 60): 458.1 J/(mol K)
Rotational constants (GHz): 1.957, 0.376, 0.352